## Deprotonation enthalpies of OCc1ccc(F)s1, computed (gas phase, 298.15 K, machine-learned potential, ±0.02 eV)

{"ion_formed": "[O-]Cc1ccc(F)s1", "atom": "O", "deprotonation_enthalpy_ev": 15.762}